## Proton affinities of O=C(OCF)OCF (calculated, gas phase, 298.15 K, from a machine-learned potential, ±0.5 kcal/mol)

ion formed       atom  proton affinity (kcal/mol)
[OH+]=C(OCF)OCF  O     185.2
O=C(OCF)[OH+]CF  O     163.2